Computed conformers (gas phase, atoms numbered as in the SMILES, hydrogens last, ±0.4 kJ/mol)

**C/N=C(/CN)OC**

conformer  shape                                                   energy above the lowest (kJ/mol)
1          N2-C3-C4-N5 0°; C3-C4-N5-H13 -57°; N2-C3-O6-C7 -179°    0.0
2          N2-C3-C4-N5 -106°; C3-C4-N5-H13 63°; N2-C3-O6-C7 -176°  2.1
3          N2-C3-C4-N5 -1°; C3-C4-N5-H13 -58°; N2-C3-O6-C7 -179°   2.2
4          N2-C3-C4-N5 100°; C3-C4-N5-H13 -58°; N2-C3-O6-C7 163°   7.9

**C/N=C(\CN)OC**

conformer  shape                                                  energy above the lowest (kJ/mol)
1          N2-C3-C4-N5 -167°; C3-C4-N5-H13 -53°; N2-C3-O6-C7 -1°  0.0
2          N2-C3-C4-N5 122°; C3-C4-N5-H13 -62°; N2-C3-O6-C7 -2°   0.3
3          N2-C3-C4-N5 85°; C3-C4-N5-H13 64°; N2-C3-O6-C7 -2°     3.2
4          N2-C3-C4-N5 74°; C3-C4-N5-H13 174°; N2-C3-O6-C7 -1°    5.5